**Reaction energies, computed (isolated molecules, 298.15 K, ±0.8 kcal/mol)**

| reaction | ΔH (kcal/mol) | Gibbs energy of reaction (kcal/mol) |
| --- | --- | --- |
| FC(F)(F)ON1CCCO1 + chlorine (ClCl) ⇌ FC(F)(F)ON1CC(Cl)CO1 + hydrogen chloride (Cl) | -26.5 | -25.5 |
| FC(F)(F)ON1CCCO1 + chlorine (ClCl) ⇌ FC(F)(F)ON1CCC(Cl)O1 + hydrogen chloride (Cl) | -30.4 | -29.5 |
| FC(F)(F)c1ccc(N2CCCO2)cc1 + nitric acid (O[N+](=O)[O-]) ⇌ O=[N+]([O-])c1cc(C(F)(F)F)ccc1N1CCCO1 + water (O) | -24.3 | -22.3 |
| FC(F)(F)c1ccc(N2CCCO2)cc1 + chlorine (ClCl) ⇌ FC(F)(F)c1ccc(N2CCCO2)cc1Cl + hydrogen chloride (Cl) | -26.4 | -25.6 |